# Heats of reaction, computed (isolated molecules, 298.15 K, ±0.6 kcal/mol)

reaction	reaction enthalpy (kcal/mol)	ΔG (kcal/mol)
Nc1nc(Cl)ccc1F + hydrogen chloride, Cl = Nc1ncccc1F + chlorine, ClCl	30.1	29.6
Nc1nccc([N+](=O)[O-])c1F + water, O = Nc1ncccc1F + nitric acid, O[N+](=O)[O-]	22.0	20.8
Nc1nc([N+](=O)[O-])ccc1F + water, O = Nc1ncccc1F + nitric acid, O[N+](=O)[O-]	28.9	27.6
Nc1ncc(Cl)cc1F + hydrogen chloride, Cl = Nc1ncccc1F + chlorine, ClCl	27.5	27.1
Nc1nccc(Cl)c1O + hydrogen chloride, Cl = Nc1ncccc1O + chlorine, ClCl	30.9	30.2
Nc1nc([N+](=O)[O-])ccc1O + water, O = Nc1ncccc1O + nitric acid, O[N+](=O)[O-]	30.2	29.0
Nc1nccc([N+](=O)[O-])c1O + water, O = Nc1ncccc1O + nitric acid, O[N+](=O)[O-]	32.9	30.9
Nc1nc(Cl)ccc1O + hydrogen chloride, Cl = Nc1ncccc1O + chlorine, ClCl	30.4	30.0
Nc1nc(Cl)ccc1S + hydrogen chloride, Cl = Nc1ncccc1S + chlorine, ClCl	30.8	30.4
Nc1ncc(Cl)cc1S + hydrogen chloride, Cl = Nc1ncccc1S + chlorine, ClCl	27.8	27.4
Nc1nc([N+](=O)[O-])ccc1S + water, O = Nc1ncccc1S + nitric acid, O[N+](=O)[O-]	29.0	27.7
Nc1nccc([N+](=O)[O-])c1S + water, O = Nc1ncccc1S + nitric acid, O[N+](=O)[O-]	25.1	23.6
O=Cc1ccc([N+](=O)[O-])cn1 + water, O = 2-formylpyridine, O=Cc1ccccn1 + nitric acid, O[N+](=O)[O-]	26.7	25.5
ON=Cc1ccccn1 + water, O = 2-formylpyridine, O=Cc1ccccn1 + hydroxylamine, NO	13.3	12.1
CN=Cc1ccccn1 + water, O = 2-formylpyridine, O=Cc1ccccn1 + methylamine, CN	6.2	5.0
N#CC(O)c1ccccn1 = 2-formylpyridine, O=Cc1ccccn1 + hydrogen cyanide, C#N	12.3	1.2
O=Cc1cc([N+](=O)[O-])ccn1 + water, O = 2-formylpyridine, O=Cc1ccccn1 + nitric acid, O[N+](=O)[O-]	26.6	25.3
OC(O)c1ccccn1 = 2-formylpyridine, O=Cc1ccccn1 + water, O	6.0	-5.3
O=Cc1ccc(Cl)cn1 + hydrogen chloride, Cl = 2-formylpyridine, O=Cc1ccccn1 + chlorine, ClCl	28.2	27.7